Calculated positions (Å), relaxed molecules. Atoms in the order of the SMILES, hydrogens last

CN(C)Cc1cccc(C2CCC2)c1

atom x y z
C1 2.767 0.334 1.503
N2 2.387 -0.887 0.814
C3 3.498 -1.819 0.804
C4 1.229 -1.500 1.450
C5 -0.010 -0.653 1.329
C6 -0.746 -0.290 2.454
C7 -1.894 0.484 2.319
C8 -2.311 0.897 1.060
C9 -1.588 0.544 -0.082
C10 -2.042 0.984 -1.440
C11 -1.067 1.741 -2.378
C12 -1.716 1.007 -3.570
C13 -2.210 -0.061 -2.573
C14 -0.439 -0.230 0.073
H15 1.940 1.040 1.493
H16 3.049 0.144 2.552
H17 3.617 0.786 0.996
H18 3.222 -2.714 0.248
H19 4.356 -1.359 0.317
H20 3.799 -2.121 1.820
H21 1.425 -1.709 2.515
H22 1.060 -2.462 0.961
H23 -0.416 -0.609 3.434
H24 -2.461 0.766 3.195
H25 -3.204 1.499 0.957
H26 -2.965 1.559 -1.346
H27 -1.090 2.829 -2.356
H28 -0.045 1.401 -2.217
H29 -2.548 1.579 -3.979
H30 -1.071 0.686 -4.385
H31 -1.479 -0.862 -2.462
H32 -3.198 -0.496 -2.716
H33 0.152 -0.507 -0.791

Bonds of each atom but hydrogen, with their lengths:
C1: N2 1.453, H15 1.087, H16 1.103, H17 1.088
N2: C1 1.453, C3 1.450, C4 1.456
C3: N2 1.450, H18 1.089, H19 1.089, H20 1.102
C4: N2 1.456, C5 1.506, H21 1.103, H22 1.092
C5: C4 1.506, C6 1.393, C14 1.393
C6: C5 1.393, C7 1.391, H23 1.082
C7: C6 1.391, C8 1.389, H24 1.081
C8: C7 1.389, C9 1.397, H25 1.082
C9: C8 1.397, C10 1.498, C14 1.394
C10: C9 1.498, C11 1.550, C13 1.550, H26 1.092
C11: C10 1.550, C12 1.543, H27 1.088, H28 1.089
C12: C11 1.543, C13 1.542, H29 1.089, H30 1.088
C13: C10 1.550, C12 1.542, H31 1.090, H32 1.089
C14: C5 1.393, C9 1.394, H33 1.083

Angles: C1–N2–C3 110°, C1–N2–C4 111°, C3–N2–C4 110°, N2–C4–C5 112°, C4–C5–C6 121°, C4–C5–C14 120°, C6–C5–C14 119°, C5–C6–C7 120°, C6–C7–C8 120°, C7–C8–C9 121°, C8–C9–C10 121°, C8–C9–C14 118°, C10–C9–C14 121°, C9–C10–C11 120°, C9–C10–C13 120°, C11–C10–C13 87°, C10–C11–C12 88°, C11–C12–C13 88°, C10–C13–C12 88°, C5–C14–C9 122°

CO[C@@](O)(COc1ccccc1)P(C)C

atom x y z
C1 -1.362 -2.619 1.315
O2 -2.066 -1.658 0.538
C3 -1.860 -0.320 0.901
O4 -2.348 -0.045 2.200
C5 -0.391 0.053 1.021
O6 0.251 -0.245 -0.199
C7 1.590 0.000 -0.270
C8 2.196 -0.326 -1.485
C9 3.554 -0.112 -1.658
C10 4.322 0.425 -0.626
C11 3.712 0.744 0.577
C12 2.346 0.537 0.768
P13 -2.920 0.633 -0.322
C14 -2.365 -0.017 -1.940
C15 -2.078 2.264 -0.312
H16 -1.474 -2.420 2.380
H17 -0.304 -2.637 1.047
H18 -1.806 -3.581 1.079
H19 -3.309 -0.089 2.155
H20 -0.310 1.113 1.264
H21 0.053 -0.515 1.845
H22 1.586 -0.744 -2.273
H23 4.015 -0.367 -2.601
H24 5.381 0.590 -0.763
H25 4.298 1.161 1.386
H26 1.894 0.795 1.713
H27 -2.629 -1.070 -2.005
H28 -2.901 0.524 -2.720
H29 -1.293 0.098 -2.084
H30 -1.041 2.199 -0.639
H31 -2.618 2.929 -0.985
H32 -2.123 2.695 0.688

Bonds of each atom but hydrogen, with their lengths:
C1: O2 1.422, H16 1.089, H17 1.092, H18 1.085
O2: C1 1.422, C3 1.402
C3: O2 1.402, O4 1.415, C5 1.520, P13 1.878
O4: C3 1.415, H19 0.963
C5: C3 1.520, O6 1.410, H20 1.091, H21 1.095
O6: C5 1.410, C7 1.363
C7: O6 1.363, C8 1.396, C12 1.392
C8: C7 1.396, C9 1.386, H22 1.081
C9: C8 1.386, C10 1.394, H23 1.080
C10: C9 1.394, C11 1.386, H24 1.080
C11: C10 1.386, C12 1.395, H25 1.082
C12: C7 1.392, C11 1.395, H26 1.079
P13: C3 1.878, C14 1.830, C15 1.836
C14: P13 1.830, H27 1.088, H28 1.090, H29 1.088
C15: P13 1.836, H30 1.089, H31 1.089, H32 1.090

Angles: C1–O2–C3 116°, O2–C3–O4 112°, O2–C3–C5 113°, O2–C3–P13 103°, O4–C3–C5 102°, O4–C3–P13 108°, C5–C3–P13 118°, C3–C5–O6 109°, C5–O6–C7 117°, O6–C7–C8 115°, O6–C7–C12 124°, C8–C7–C12 120°, C7–C8–C9 120°, C8–C9–C10 120°, C9–C10–C11 119°, C10–C11–C12 121°, C7–C12–C11 119°, C3–P13–C14 103°, C3–P13–C15 101°, C14–P13–C15 100°

CS(=O)(=O)/C=C\C=C\[N+](=O)[O-]

atom x y z
C1 -1.019 0.604 2.697
S2 -1.142 -0.776 1.604
O3 0.152 -1.385 1.517
O4 -2.284 -1.549 1.990
C5 -1.559 -0.019 0.069
C6 -0.749 0.181 -0.981
C7 0.664 -0.133 -1.087
C8 1.319 0.163 -2.210
N9 2.739 -0.121 -2.342
O10 3.329 -0.634 -1.405
O11 3.242 0.191 -3.416
H12 -1.956 1.154 2.686
H13 -0.185 1.228 2.390
H14 -0.841 0.182 3.684
H15 -2.604 0.261 0.020
H16 -1.201 0.634 -1.858
H17 1.184 -0.602 -0.265
H18 0.910 0.620 -3.096

Bonds of each atom but hydrogen, with their lengths:
C1: S2 1.765, H12 1.087, H13 1.086, H14 1.088
S2: C1 1.765, O3 1.433, O4 1.432, C5 1.762
O3: S2 1.433
O4: S2 1.432
C5: S2 1.762, C6 1.341, H15 1.083
C6: C5 1.341, C7 1.451, H16 1.086
C7: C6 1.451, C8 1.333, H17 1.080
C8: C7 1.333, N9 1.454, H18 1.078
N9: C8 1.454, O10 1.220, O11 1.226
O10: N9 1.220
O11: N9 1.226

Angles: C1–S2–O3 108°, C1–S2–O4 108°, C1–S2–C5 103°, O3–S2–O4 120°, O3–S2–C5 110°, O4–S2–C5 106°, S2–C5–C6 127°, C5–C6–C7 128°, C6–C7–C8 119°, C7–C8–N9 121°, C8–N9–O10 119°, C8–N9–O11 115°, O10–N9–O11 126°

C5=C6 Z: S2 and C7 on the same side
C7=C8 E: C6 and N9 on opposite sides

COC[C@@H](CC#N)c1ccccc1

atom x y z
C1 2.028 0.971 -3.131
O2 0.867 1.189 -2.360
C3 0.931 0.512 -1.126
C4 -0.393 0.708 -0.410
C5 -1.569 0.229 -1.284
C6 -1.432 -1.167 -1.699
N7 -1.284 -2.266 -2.025
C8 -0.385 0.081 0.964
C9 -0.041 -1.259 1.161
C10 -0.050 -1.808 2.439
C11 -0.402 -1.031 3.537
C12 -0.747 0.302 3.351
C13 -0.737 0.850 2.073
H14 2.921 1.322 -2.605
H15 1.914 1.529 -4.055
H16 2.149 -0.091 -3.362
H17 1.747 0.908 -0.509
H18 1.125 -0.554 -1.294
H19 -0.537 1.783 -0.286
H20 -2.505 0.342 -0.741
H21 -1.613 0.838 -2.185
H22 0.223 -1.884 0.320
H23 0.217 -2.848 2.573
H24 -0.406 -1.462 4.528
H25 -1.021 0.915 4.197
H26 -1.002 1.890 1.933

Bonds of each atom but hydrogen, with their lengths:
C1: O2 1.411, H14 1.094, H15 1.085, H16 1.094
O2: C1 1.411, C3 1.409
C3: O2 1.409, C4 1.518, H17 1.097, H18 1.096
C4: C3 1.518, C5 1.542, C8 1.510, H19 1.092
C5: C4 1.542, C6 1.463, H20 1.088, H21 1.088
C6: C5 1.463, N7 1.156
N7: C6 1.156
C8: C4 1.510, C9 1.397, C13 1.395
C9: C8 1.397, C10 1.391, H22 1.081
C10: C9 1.391, C11 1.390, H23 1.082
C11: C10 1.390, C12 1.389, H24 1.081
C12: C11 1.389, C13 1.391, H25 1.080
C13: C8 1.395, C12 1.391, H26 1.082

Angles: C1–O2–C3 112°, O2–C3–C4 108°, C3–C4–C5 111°, C3–C4–C8 112°, C5–C4–C8 113°, C4–C5–C6 113°, C5–C6–N7 178°, C4–C8–C9 122°, C4–C8–C13 120°, C9–C8–C13 119°, C8–C9–C10 120°, C9–C10–C11 120°, C10–C11–C12 120°, C11–C12–C13 120°, C8–C13–C12 121°

C4 [C@@H]: H19, C5, C8 clockwise seen from C3